## Isomers, calculated (gas phase, 298.15 K, from a machine-learned potential, ±1.2 kJ/mol)

### C15H28O3S

isomer                                                ΔH relative to the lowest isomer listed (kJ/mol)
CC/C=C/[C@@]1(S(C)(=O)=O)CC[C@@H](C(C)(C)C)[C@H]1CO   26.1
CC/C=C/[C@@]1(S(C)(=O)=O)CC[C@H](C(C)(C)C)[C@@H]1CO   16.3
CC/C=C\[C@@]1(S(C)(=O)=O)CC[C@@H](C(C)(C)C)[C@@H]1CO  10.4
CC/C=C/[C@@]1(S(C)(=O)=O)CC[C@H](C(C)(C)C)[C@H]1CO    0.0

### C14H10BrFN2O

isomer                              ΔH relative to the lowest isomer listed (kJ/mol)
O=C(F)c1cnc(C/C=C\c2cccnc2)c(Br)c1  5.1
O=C(F)c1cnc(C/C=C/c2cccnc2)c(Br)c1  0.0

### C14H13N3O3S

isomer                                     ΔH relative to the lowest isomer listed (kJ/mol)
Cc1ncoc1/C(C#N)=C\[C@@]1(O)CCCc2sc(O)nc21  8.3
Cc1ncoc1/C(C#N)=C/[C@@]1(O)CCCc2sc(O)nc21  0.0